Calculated effects of one substituent (gas phase, 298.15 K, ±2 kJ/mol)

**Bond dissociation enthalpy**

| substituent | molecule | product | bond dissociation enthalpy (kJ/mol) |
| --- | --- | --- | --- |
| hydroxy | OCCCc1cccs1 | OC[CH]Cc1cccs1 + [H] | 420.0 |
| 4-methoxyphenyl | COc1ccc(CCCc2cccs2)cc1 | COc1ccc(C[CH]Cc2cccs2)cc1 + [H] | 416.6 |
| fluoromethyl | FCCCCc1cccs1 | FCC[CH]Cc1cccs1 + [H] | 416.4 |
| silyl | [SiH3]CCCc1cccs1 | [SiH3]C[CH]Cc1cccs1 + [H] | 406.9 |
| difluoromethyl | FC(F)CCCc1cccs1 | FC(F)C[CH]Cc1cccs1 + [H] | 417.4 |

| substituent | molecule | product | bond dissociation enthalpy (kJ/mol) |
| --- | --- | --- | --- |
| cyclobutyl | CC#Cc1ccc(C2CCC2)cc1 | CC#Cc1[c]cc(C2CCC2)cc1 + [H] | 474.9 |
| methylsulfonyl | CC#Cc1ccc(S(C)(=O)=O)cc1 | CC#Cc1[c]cc(S(C)(=O)=O)cc1 + [H] | 478.2 |
| cyclopropyl | CC#Cc1ccc(C2CC2)cc1 | CC#Cc1[c]cc(C2CC2)cc1 + [H] | 475.1 |
| amino | CC#Cc1ccc(N)cc1 | CC#Cc1[c]cc(N)cc1 + [H] | 475.0 |
| methyl | CC#Cc1ccc(C)cc1 | CC#Cc1[c]cc(C)cc1 + [H] | 475.2 |

**Deprotonation enthalpy**

| substituent | molecule | product | deprotonation enthalpy (kJ/mol) |
| --- | --- | --- | --- |
| nitro | CSc1cccc2cc([N+](=O)[O-])[nH]c12 | CSc1cccc2cc([N+](=O)[O-])[n-]c12 | 1377.9 |
| dimethylamino | CSc1cccc2cc(N(C)C)[nH]c12 | CSc1cccc2cc(N(C)C)[n-]c12 | 1435.7 |
| formyl | CSc1cccc2cc(C=O)[nH]c12 | CSc1cccc2cc(C=O)[n-]c12 | 1410.1 |
| phenyl | CSc1cccc2cc(-c3ccccc3)[nH]c12 | CSc1cccc2cc(-c3ccccc3)[n-]c12 | 1422.6 |
| methyl | CSc1cccc2cc(C)[nH]c12 | CSc1cccc2cc(C)[n-]c12 | 1449.6 |